Enthalpies of isomers (computed, isolated molecules, 298.15 K, ±0.8 kJ/mol)

**C7H11NO3**

{"isomer": "CC(=O)NC[C@H](C=O)[C@H]1CO1", "delta_h_relative_to_the_lowest_isomer_listed_kj_per_mol": 0.4}
{"isomer": "CC(=O)NC[C@H](C=O)[C@@H]1CO1", "delta_h_relative_to_the_lowest_isomer_listed_kj_per_mol": 0.0}

**C5H10O2S**

{"isomer": "C/C=C\\CS(C)(=O)=O", "delta_h_relative_to_the_lowest_isomer_listed_kj_per_mol": 4.8}
{"isomer": "C/C=C/CS(C)(=O)=O", "delta_h_relative_to_the_lowest_isomer_listed_kj_per_mol": 0.0}